Vibrations of CC(=O)N[C@@]12CCC[C@@H]1CCS2, C9H15NOS, calculated (gas phase, harmonic):

Frequencies (harmonic, cm-1): 48, 65, 89, 107, 144, 194, 215, 280, 290, 336, 361, 402, 450, 489, 536, 553, 604, 644, 665, 710, 744, 785, 843, 868, 911, 929, 940, 965, 999, 1012, 1018, 1040, 1059, 1076, 1100, 1108, 1165, 1167, 1188, 1214, 1224, 1272, 1286, 1303, 1305, 1332, 1338, 1353, 1362, 1372, 1405, 1479, 1485, 1488, 1492, 1494, 1499, 1514, 1522, 1736, 3042, 3050, 3056, 3057, 3060, 3064, 3091, 3094, 3107, 3114, 3123, 3126, 3139, 3152, 3642
Zero-point energy: 146.5 kcal/mol
Entropy at 298.15 K (vibrations below 60 cm^-1 counted as 60): 451.7 J/(mol K)
Rotational constants (GHz): 1.273, 0.668, 0.584